# Enthalpies of homolysis (calculated, gas phase, 298.15 K, ±0.02 eV)

## C=CCS(=O)(=O)NCCO

bond: radicals formed; enthalpy of homolysis (eV)
C-S: [CH2]C=C + O=[S](=O)NCCO; 2.613
N-S: C=CC[S](=O)=O + [NH]CCO; 3.244
C-C: [CH2]NS(=O)(=O)CC=C + [CH2]O; 3.612
C-H: C=C[CH]S(=O)(=O)NCCO + [H]; 3.817
C-N: C=CCS([NH])(=O)=O + [CH2]CO; 3.949
C-H: C=CCS(=O)(=O)NC[CH]O + [H]; 4.036
C-H: C=CCS(=O)(=O)N[CH]CO + [H]; 4.096
C-O: [CH2]CNS(=O)(=O)CC=C + [OH]; 4.182
N-H: C=CCS(=O)(=O)[N]CCO + [H]; 4.373
C-C: [CH]=C + [CH2]S(=O)(=O)NCCO; 4.490
O-H: C=CCS(=O)(=O)NCC[O] + [H]; 4.588
C-H: C=[C]CS(=O)(=O)NCCO + [H]; 4.786
C-H: [CH]=CCS(=O)(=O)NCCO + [H]; 4.865

## C=CCS(=O)(=O)NCCc1ccccc1

C-S: [CH2]C=C + O=[S](=O)NCCc1ccccc1; 2.607
C-C: [CH2]NS(=O)(=O)CC=C + [CH2]c1ccccc1; 3.209
N-S: C=CC[S](=O)=O + [NH]CCc1ccccc1; 3.306
C-H: C=C[CH]S(=O)(=O)NCCc1ccccc1 + [H]; 3.774
C-H: C=CCS(=O)(=O)NC[CH]c1ccccc1 + [H]; 3.923
C-N: C=CCS([NH])(=O)=O + [CH2]Cc1ccccc1; 3.952
C-H: C=CCS(=O)(=O)N[CH]Cc1ccccc1 + [H]; 4.042
N-H: C=CCS(=O)(=O)[N]CCc1ccccc1 + [H]; 4.415
C-C: [CH]=C + [CH2]S(=O)(=O)NCCc1ccccc1; 4.482
C-C: [CH2]CNS(=O)(=O)CC=C + [c]1ccccc1; 4.544
C-H: C=[C]CS(=O)(=O)NCCc1ccccc1 + [H]; 4.784
C-H: [CH]=CCS(=O)(=O)NCCc1ccccc1 + [H]; 4.838
C-H: C=CCS(=O)(=O)NCCc1[c]cccc1 + [H]; 4.851
C-H: C=CCS(=O)(=O)NCCc1c[c]ccc1 + [H]; 4.870
C-H: C=CCS(=O)(=O)NCCc1cc[c]cc1 + [H]; 4.896

## C=CCS(=O)(=O)NCF

C-S: [CH2]C=C + O=[S](=O)NCF; 2.717
N-S: C=CC[S](=O)=O + [NH]CF; 3.302
C-H: C=C[CH]S(=O)(=O)NCF + [H]; 3.855
C-N: C=CCS([NH])(=O)=O + [CH2]F; 4.182
C-H: C=CCS(=O)(=O)N[CH]F + [H]; 4.371
C-C: [CH]=C + [CH2]S(=O)(=O)NCF; 4.520
N-H: C=CCS(=O)(=O)[N]CF + [H]; 4.612
C-H: C=[C]CS(=O)(=O)NCF + [H]; 4.788
C-H: [CH]=CCS(=O)(=O)NCF + [H]; 4.868
C-F: [CH2]NS(=O)(=O)CC=C + [F]; 4.894

## C=CCS(=O)(=O)NCN

C-S: [CH2]C=C + NCN[S](=O)=O; 2.622
N-S: C=CC[S](=O)=O + [NH]CN; 3.285
C-N: [CH2]NS(=O)(=O)CC=C + [NH2]; 3.682
C-N: C=CCS([NH])(=O)=O + [CH2]N; 3.738
C-H: C=C[CH]S(=O)(=O)NCN + [H]; 3.791
C-H: C=CCS(=O)(=O)N[CH]N + [H]; 4.102
N-H: C=CCS(=O)(=O)[N]CN + [H]; 4.436
N-H: C=CCS(=O)(=O)NC[NH] + [H]; 4.506
C-C: [CH]=C + [CH2]S(=O)(=O)NCN; 4.555
C-H: C=[C]CS(=O)(=O)NCN + [H]; 4.785
C-H: [CH]=CCS(=O)(=O)NCN + [H]; 4.846